**Bond strengths (computed, isolated molecules, 298.15 K, ±2 kJ/mol)**

NC(=O)CCCCC=O

bond	radicals formed	bond dissociation enthalpy (kJ/mol)
C-N	[NH2] (amino radical) + O=[C]CCCCC=O	419.2
C-C	N[C]=O + [CH2]CCCC=O	373.1
C-C	[CH2]C(N)=O + [CH2]CCC=O	367.8
C-C	[CH2]CC(N)=O + [CH2]CC=O	380.2
C-C	[CH2]CCC(N)=O + [CH2]C=O	353.7
C-C	[CH2]CCCC(N)=O + [CH]=O (formyl radical)	357.4
N-H	[NH]C(=O)CCCCC=O + [H] (hydrogen atom)	476.1
C-H	NC(=O)[CH]CCCC=O + [H] (hydrogen atom)	393.5
C-H	NC(=O)C[CH]CCC=O + [H] (hydrogen atom)	407.1
C-H	NC(=O)CC[CH]CC=O + [H] (hydrogen atom)	414.4
C-H	NC(=O)CCC[CH]C=O + [H] (hydrogen atom)	373.6
C-H	NC(=O)CCCC[C]=O + [H] (hydrogen atom)	378.7

NC(=O)CCCCS

bond	radicals formed	bond dissociation enthalpy (kJ/mol)
C-N	[NH2] (amino radical) + O=[C]CCCCS	415.1
C-C	N[C]=O + [CH2]CCCS	368.4
C-C	[CH2]C(N)=O + [CH2]CCS	363.5
C-C	[CH2]CC(N)=O + [CH2]CS	373.4
C-C	[CH2]CCC(N)=O + [CH2]S	352.0
C-S	[CH2]CCCC(N)=O + [SH] (sulfanyl radical)	315.8
N-H	[NH]C(=O)CCCCS + [H] (hydrogen atom)	471.1
C-H	NC(=O)[CH]CCCS + [H] (hydrogen atom)	389.3
C-H	NC(=O)C[CH]CCS + [H] (hydrogen atom)	412.7
C-H	NC(=O)CC[CH]CS + [H] (hydrogen atom)	408.3
C-H	NC(=O)CCC[CH]S + [H] (hydrogen atom)	393.9
S-H	NC(=O)CCCC[S] + [H] (hydrogen atom)	366.4

NCCCCCBr

bond	radicals formed	bond dissociation enthalpy (kJ/mol)
C-N	[NH2] (amino radical) + [CH2]CCCCBr	356.8
C-C	[CH2]N + [CH2]CCCBr	341.3
C-C	[CH2]CN + [CH2]CCBr	373.5
C-C	[CH2]CCN + [CH2]CBr	363.8
C-C	[CH2]CCCN + [CH2]Br	375.9
C-Br	[CH2]CCCCN + [Br] (bromine atom)	298.7
N-H	[NH]CCCCCBr + [H] (hydrogen atom)	414.2
C-H	N[CH]CCCCBr + [H] (hydrogen atom)	384.1
C-H	NC[CH]CCCBr + [H] (hydrogen atom)	415.9
C-H	NCC[CH]CCBr + [H] (hydrogen atom)	412.8
C-H	NCCC[CH]CBr + [H] (hydrogen atom)	402.0
C-H	NCCCC[CH]Br + [H] (hydrogen atom)	412.3

NCCCCCC1CC1

bond	radicals formed	bond dissociation enthalpy (kJ/mol)
C-N	[NH2] (amino radical) + [CH2]CCCCC1CC1	356.9
C-C	[CH2]N + [CH2]CCCC1CC1	342.1
C-C	[CH2]CN + [CH2]CCC1CC1	372.3
C-C	[CH2]CCN + [CH2]CC1CC1	371.4
C-C	[CH2]CCCN + [CH2]C1CC1	361.0
C-C	[CH2]CCCCN + [CH]1CC1	411.3
N-H	[NH]CCCCCC1CC1 + [H] (hydrogen atom)	417.0
C-H	N[CH]CCCCC1CC1 + [H] (hydrogen atom)	385.0
C-H	NC[CH]CCCC1CC1 + [H] (hydrogen atom)	415.5
C-H	NCC[CH]CCC1CC1 + [H] (hydrogen atom)	412.6
C-H	NCCC[CH]CC1CC1 + [H] (hydrogen atom)	414.2
C-H	NCCCC[CH]C1CC1 + [H] (hydrogen atom)	406.0
C-H	NCCCCC[C]1CC1 + [H] (hydrogen atom)	444.3
C-H	NCCCCCC1[CH]C1 + [H] (hydrogen atom)	455.4

NCCCCCC=O

bond	radicals formed	bond dissociation enthalpy (kJ/mol)
C-N	[NH2] (amino radical) + [CH2]CCCCC=O	356.9
C-C	[CH2]N + [CH2]CCCC=O	342.3
C-C	[CH2]CN + [CH2]CCC=O	372.3
C-C	[CH2]CCN + [CH2]CC=O	370.8
C-C	[CH2]CCCN + [CH2]C=O	345.7
C-C	[CH2]CCCCN + [CH]=O (formyl radical)	350.3
N-H	[NH]CCCCCC=O + [H] (hydrogen atom)	418.0
C-H	N[CH]CCCCC=O + [H] (hydrogen atom)	384.3
C-H	NC[CH]CCCC=O + [H] (hydrogen atom)	413.8
C-H	NCC[CH]CCC=O + [H] (hydrogen atom)	413.0
C-H	NCCC[CH]CC=O + [H] (hydrogen atom)	411.7
C-H	NCCCC[CH]C=O + [H] (hydrogen atom)	377.3
C-H	NCCCCC[C]=O + [H] (hydrogen atom)	372.6

NCCCCCCN

bond	radicals formed	bond dissociation enthalpy (kJ/mol)
C-N	[NH2] (amino radical) + [CH2]CCCCCN	358.5
C-C	[CH2]N + [CH2]CCCCN	342.4
C-C	[CH2]CN + [CH2]CCCN	372.7
C-C	[CH2]CCN + [CH2]CCN	370.6
N-H	[NH]CCCCCCN + [H] (hydrogen atom)	419.8
C-H	N[CH]CCCCCN + [H] (hydrogen atom)	385.8
C-H	NC[CH]CCCCN + [H] (hydrogen atom)	416.4
C-H	NCC[CH]CCCN + [H] (hydrogen atom)	413.8

NCCCCC[N+](=O)[O-]

bond	radicals formed	bond dissociation enthalpy (kJ/mol)
C-N	[NH2] (amino radical) + [CH2]CCCC[N+](=O)[O-]	359.3
C-C	[CH2]N + [CH2]CCC[N+](=O)[O-]	343.0
C-C	[CH2]CN + [CH2]CC[N+](=O)[O-]	375.6
C-C	[CH2]CCN + [CH2]C[N+](=O)[O-]	379.9
C-C	[CH2]CCCN + [CH2][N+](=O)[O-]	381.3
N-H	[NH]CCCCC[N+](=O)[O-] + [H] (hydrogen atom)	414.3
C-H	N[CH]CCCC[N+](=O)[O-] + [H] (hydrogen atom)	386.5
C-H	NC[CH]CCC[N+](=O)[O-] + [H] (hydrogen atom)	411.2
C-H	NCC[CH]CC[N+](=O)[O-] + [H] (hydrogen atom)	413.9
C-H	NCCC[CH]C[N+](=O)[O-] + [H] (hydrogen atom)	416.4
C-H	NCCCC[CH][N+](=O)[O-] + [H] (hydrogen atom)	405.6
C-N	[CH2]CCCCN + O=[N+][O-]	261.9

NCCCCN[N+](=O)[O-]

bond	radicals formed	bond dissociation enthalpy (kJ/mol)
C-N	[NH2] (amino radical) + [CH2]CCCN[N+](=O)[O-]	374.9
C-C	[CH2]N + [CH2]CCN[N+](=O)[O-]	357.9
C-C	[CH2]CN + [CH2]CN[N+](=O)[O-]	394.4
C-C	[CH2]CCN + [CH2]N[N+](=O)[O-]	368.2
C-N	[CH2]CCCN + [NH][N+](=O)[O-]	399.4
N-H	[NH]CCCCN[N+](=O)[O-] + [H] (hydrogen atom)	428.5
C-H	N[CH]CCCN[N+](=O)[O-] + [H] (hydrogen atom)	388.3
C-H	NC[CH]CCN[N+](=O)[O-] + [H] (hydrogen atom)	410.5
C-H	NCC[CH]CN[N+](=O)[O-] + [H] (hydrogen atom)	412.7
C-H	NCCC[CH]N[N+](=O)[O-] + [H] (hydrogen atom)	410.9
N-H	NCCCC[N][N+](=O)[O-] + [H] (hydrogen atom)	431.8
N-N	[NH]CCCCN + O=[N+][O-]	228.9